Vibrations, computed (isolated molecules, harmonic):

C#C[C@H]1C[C@@H](Br)C[C@H]1C(F)(F)F, C8H8BrF3

Harmonic vibrations (cm^-1): 34, 79, 86, 118, 145, 223, 237, 253, 262, 343, 383, 443, 495, 510, 537, 588, 605, 653, 660, 704, 763, 792, 892, 936, 946, 1006, 1028, 1066, 1093, 1109, 1151, 1189, 1197, 1224, 1256, 1278, 1298, 1314, 1327, 1343, 1355, 1369, 1426, 1493, 1508, 2181, 3041, 3072, 3079, 3099, 3101, 3140, 3145, 3465
Zero-point energy: 3.970 eV
Entropy at 298.15 K (vibrations below 60 cm^-1 counted as 60): 452.1 J/(mol K)
Rotational constants (GHz): 1.219, 0.368, 0.311

C#C[C@H]1C[C@@H](Br)C[C@@H]1C(F)(F)F, C8H8BrF3

Harmonic vibrations (cm^-1): 31, 59, 78, 108, 158, 173, 242, 287, 316, 356, 389, 472, 488, 533, 549, 582, 604, 650, 661, 712, 756, 803, 881, 942, 956, 965, 1013, 1043, 1103, 1112, 1152, 1182, 1193, 1217, 1252, 1272, 1288, 1300, 1321, 1334, 1351, 1370, 1432, 1482, 1498, 2179, 3045, 3054, 3071, 3103, 3140, 3144, 3147, 3461
Zero-point energy: 3.968 eV
Entropy at 298.15 K (vibrations below 60 cm^-1 counted as 60): 453.2 J/(mol K)
Rotational constants (GHz): 1.058, 0.434, 0.374

O=C(O)C[C@H](Cl)C[SiH3], C4H9ClO2Si

Harmonic vibrations (cm^-1): 42, 63, 93, 124, 162, 174, 276, 303, 366, 482, 526, 534, 608, 626, 665, 717, 773, 865, 903, 915, 946, 960, 974, 1055, 1113, 1151, 1167, 1219, 1256, 1282, 1322, 1380, 1426, 1448, 1465, 1813, 2250, 2252, 2273, 3031, 3064, 3084, 3105, 3120, 3766
Zero-point energy: 3.418 eV
Entropy at 298.15 K (vibrations below 60 cm^-1 counted as 60): 420.0 J/(mol K)
Rotational constants (GHz): 2.037, 0.779, 0.604

OB(O)[C@H](O)S, CH5BO3S

Harmonic vibrations (cm^-1): 58, 159, 217, 292, 298, 377, 428, 509, 540, 613, 662, 710, 832, 935, 1018, 1056, 1070, 1180, 1292, 1323, 1429, 1476, 2691, 3049, 3813, 3820, 3862
Zero-point energy: 2.090 eV
Entropy at 298.15 K (vibrations below 60 cm^-1 counted as 60): 352.7 J/(mol K)
Rotational constants (GHz): 3.823, 2.153, 1.612

C/C(=C/S(C)(=O)=O)c1ccc(N)cc1, C10H13NO2S

Harmonic vibrations (cm^-1): 42, 52, 74, 118, 151, 172, 183, 205, 227, 260, 304, 323, 330, 367, 384, 416, 432, 473, 503, 527, 566, 584, 597, 654, 688, 740, 744, 809, 832, 844, 851, 873, 959, 974, 978, 981, 1030, 1037, 1060, 1093, 1099, 1149, 1162, 1205, 1224, 1314, 1316, 1348, 1358, 1361, 1375, 1414, 1456, 1461, 1465, 1485, 1488, 1558, 1621, 1655, 1667, 1674, 3039, 3062, 3106, 3137, 3165, 3172, 3178, 3183, 3184, 3189, 3218, 3575, 3680
Zero-point energy: 5.900 eV
Entropy at 298.15 K (vibrations below 60 cm^-1 counted as 60): 492.5 J/(mol K)
Rotational constants (GHz): 1.083, 0.400, 0.337

C/C(=C\S(C)(=O)=O)c1ccc(N)cc1, C10H13NO2S

Harmonic vibrations (cm^-1): 35, 48, 64, 93, 146, 181, 193, 225, 246, 281, 304, 307, 344, 356, 386, 416, 432, 491, 509, 518, 552, 573, 592, 651, 731, 747, 749, 812, 828, 842, 851, 858, 959, 972, 974, 977, 1001, 1030, 1061, 1090, 1103, 1153, 1170, 1207, 1261, 1315, 1320, 1347, 1355, 1362, 1369, 1418, 1460, 1462, 1467, 1488, 1510, 1560, 1620, 1652, 1658, 1674, 3040, 3057, 3106, 3163, 3173, 3175, 3176, 3176, 3194, 3201, 3203, 3576, 3681
Zero-point energy: 5.906 eV
Entropy at 298.15 K (vibrations below 60 cm^-1 counted as 60): 494.4 J/(mol K)
Rotational constants (GHz): 1.765, 0.262, 0.243